Relaxed molecules, calculated positions (Å). Atoms in the order of the SMILES, hydrogens last

# O=C(CS)C(=O)Cc1ccco1

atom,x (Å),y (Å),z (Å)
O1,-0.542,-0.504,-2.373
C2,-0.369,-1.240,-1.430
C3,0.650,-2.343,-1.391
S4,1.925,-1.898,-0.173
C5,-1.238,-1.085,-0.171
O6,-1.465,-2.055,0.513
C7,-1.752,0.306,0.113
C8,-0.604,1.156,0.529
C9,0.122,2.118,-0.095
C10,1.157,2.494,0.819
C11,0.982,1.726,1.921
O12,-0.087,0.900,1.765
H13,1.137,-2.413,-2.359
H14,0.198,-3.293,-1.121
H15,1.205,-2.220,0.908
H16,-2.506,0.245,0.895
H17,-2.180,0.722,-0.797
H18,-0.055,2.497,-1.086
H19,1.924,3.234,0.675
H20,1.499,1.650,2.859

# NCCBc1ccc(F)cc1

atom,x (Å),y (Å),z (Å)
N1,2.110,-3.020,1.903
C2,2.190,-2.011,0.848
C3,0.880,-1.250,0.733
B4,0.871,-0.075,-0.302
C5,-0.360,0.827,-0.541
C6,-0.303,1.856,-1.494
C7,-1.387,2.687,-1.742
C8,-2.544,2.478,-1.014
F9,-3.599,3.274,-1.238
C10,-2.660,1.479,-0.060
C11,-1.563,0.661,0.166
H12,1.389,-3.694,1.680
H13,2.977,-3.536,1.970
H14,2.448,-2.428,-0.134
H15,2.988,-1.317,1.112
H16,0.604,-0.865,1.723
H17,0.070,-1.946,0.476
H18,1.853,0.159,-0.950
H19,0.614,2.003,-2.049
H20,-1.349,3.481,-2.474
H21,-3.588,1.361,0.480
H22,-1.641,-0.122,0.909

# NC(=O)C=C=CCc1ccccc1

atom,x (Å),y (Å),z (Å)
N1,-1.295,1.414,-2.177
C2,-0.352,1.949,-2.998
O3,-0.607,2.791,-3.837
C4,1.046,1.468,-2.795
C5,1.357,0.507,-1.959
C6,1.580,-0.438,-1.084
C7,1.821,-0.172,0.383
C8,0.598,-0.542,1.186
C9,0.489,-1.785,1.804
C10,-0.666,-2.132,2.500
C11,-1.725,-1.236,2.584
C12,-1.623,0.010,1.972
C13,-0.470,0.352,1.278
H14,-1.081,0.624,-1.596
H15,-2.254,1.620,-2.386
H16,1.789,1.963,-3.405
H17,1.542,-1.473,-1.408
H18,2.054,0.883,0.522
H19,2.678,-0.754,0.722
H20,1.313,-2.484,1.743
H21,-0.736,-3.100,2.977
H22,-2.621,-1.502,3.127
H23,-2.438,0.716,2.042
H24,-0.394,1.324,0.804